Computed bond strengths (gas phase, 298.15 K, ±2 kJ/mol)

**O=C(O)c1c[nH]c(O)n1**

bond: radicals formed, bond dissociation enthalpy (kJ/mol)
C-O: O=[C]c1c[nH]c(O)n1 + [OH] (hydroxyl radical), 459.9
C-C: O=[C]O + Oc1n[c]c[nH]1, 474.4
C-O: O=C(O)c1c[nH][c]n1 + [OH] (hydroxyl radical), 502.3
O-H: [O]C(=O)c1c[nH]c(O)n1 + [H] (hydrogen atom), 462.9
C-H: O=C(O)c1[c][nH]c(O)n1 + [H] (hydrogen atom), 514.1
N-H: O=C(O)C1=C[N]C(O)=N1 + [H] (hydrogen atom), 376.7
O-H: [O]c1nc(C(=O)O)c[nH]1 + [H] (hydrogen atom), 335.1

**O=C(O)c1c[nH]cn1**

C-O: O=[C]c1c[nH]cn1 + [OH] (hydroxyl radical), 465.1
C-C: O=[C]O + [c]1c[nH]cn1, 473.3
O-H: [O]C(=O)c1c[nH]cn1 + [H] (hydrogen atom), 466.4
C-H: O=C(O)c1[c][nH]cn1 + [H] (hydrogen atom), 512.9
N-H: O=C(O)C1=C[N]C=N1 + [H] (hydrogen atom), 418.2
C-H: O=C(O)c1c[nH][c]n1 + [H] (hydrogen atom), 493.8

**O=C(O)c1nc(-c2ccccc2)c[nH]1**

C-O: O=[C]c1nc(-c2ccccc2)c[nH]1 + [OH] (hydroxyl radical), 469.5
C-C: O=[C]O + [c]1nc(-c2ccccc2)c[nH]1, 472.7
C-C: O=C(O)c1n[c]c[nH]1 + [c]1ccccc1 (phenyl radical), 524.2
O-H: [O]C(=O)c1nc(-c2ccccc2)c[nH]1 + [H] (hydrogen atom), 474.9
C-H: O=C(O)c1nc(-c2[c]cccc2)c[nH]1 + [H] (hydrogen atom), 469.1
C-H: O=C(O)c1nc(-c2c[c]ccc2)c[nH]1 + [H] (hydrogen atom), 471.7
C-H: O=C(O)c1nc(-c2cc[c]cc2)c[nH]1 + [H] (hydrogen atom), 473.1
C-H: O=C(O)c1nc(-c2ccccc2)[c][nH]1 + [H] (hydrogen atom), 504.2
N-H: O=C(O)C1=NC(c2ccccc2)=C[N]1 + [H] (hydrogen atom), 403.9

**O=C(O)c1nc(Br)c[nH]1**

C-O: O=[C]c1nc(Br)c[nH]1 + [OH] (hydroxyl radical), 469.9
C-C: O=[C]O + Brc1c[nH][c]n1, 472.8
C-Br: O=C(O)c1n[c]c[nH]1 + [Br] (bromine atom), 355.2
O-H: [O]C(=O)c1nc(Br)c[nH]1 + [H] (hydrogen atom), 476.8
C-H: O=C(O)c1nc(Br)[c][nH]1 + [H] (hydrogen atom), 513.0
N-H: O=C(O)C1=NC(Br)=C[N]1 + [H] (hydrogen atom), 417.4